Calculated bond strengths of CSN1CCC(N(C)C)CC1 (isolated molecules, 298.15 K, some bonds left out, from a machine-learned potential, ±0.5 kcal/mol)

bond	radicals formed	bond dissociation enthalpy (kcal/mol)
C-H	CSN1C[CH]C(N(C)C)CC1 + [H] (hydrogen atom)	100.1
C-H	[CH2]SN1CCC(N(C)C)CC1 + [H] (hydrogen atom)	94.0
C-H	CSN1CC[C](N(C)C)CC1 + [H] (hydrogen atom)	91.9
C-H	[CH2]N(C)C1CCN(SC)CC1 + [H] (hydrogen atom)	91.5
C-N	CSN1CC[CH]CC1 + C[N]C	77.9
C-N	C[N]C1CCN(SC)CC1 + [CH3] (methyl radical)	77.1
N-S	C[S] + CN(C)C1CC[N]CC1	62.3
C-S	[CH3] (methyl radical) + CN(C)C1CCN([S])CC1	57.9